# Torsional energies of C=CC(=C)CC, computed (isolated molecules, the rest relaxed at each angle, atoms numbered as in the SMILES, hydrogens last, machine-learned potential, ±0.4 kJ/mol)

C1-C2-C3-C4 angle (degrees),torsional energy (kJ/mol)
0,13
30,9
60,12
90,20
120,19
150,5
180,0
210,5
240,19
270,20
300,12
330,9